# Conformers of C(=N\c1nncc2nnccc12)/[C@@H]1CNSC1, computed (gas phase, atoms numbered as in the SMILES, hydrogens last, ±0.4 kJ/mol)

conformer  shape                                  energy above the lowest (kJ/mol)
1          C1-N2-C3-N4 -36°; N2-C1-C13-C14 104°   0.0
2          C1-N2-C3-N4 37°; N2-C1-C13-C14 7°      2.8
3          C1-N2-C3-N4 -36°; N2-C1-C13-C14 -112°  5.0
4          C1-N2-C3-N4 36°; N2-C1-C13-C14 -2°     8.3